Oxime formation with NO by substituent (calculated, gas phase, 298.15 K, ±3 kJ/mol)

{"substituent": "benzyl", "molecule": "O=C(Br)C(=O)Cc1ccccc1", "product": "O=C(Br)C(Cc1ccccc1)=NO + O", "reaction_enthalpy_kj_per_mol": -60}
{"substituent": "H", "molecule": "O=CC(=O)Br", "product": "O=C(Br)C=NO + O", "reaction_enthalpy_kj_per_mol": -72}
{"substituent": "cyano", "molecule": "N#CC(=O)C(=O)Br", "product": "N#CC(=NO)C(=O)Br + O", "reaction_enthalpy_kj_per_mol": -79}
{"substituent": "2-thienyl", "molecule": "O=C(Br)C(=O)c1cccs1", "product": "O=C(Br)C(=NO)c1cccs1 + O", "reaction_enthalpy_kj_per_mol": -43}
{"substituent": "carbamoyl", "molecule": "NC(=O)C(=O)C(=O)Br", "product": "NC(=O)C(=NO)C(=O)Br + O", "reaction_enthalpy_kj_per_mol": -61}
{"substituent": "4-chlorophenyl", "molecule": "O=C(Br)C(=O)c1ccc(Cl)cc1", "product": "O=C(Br)C(=NO)c1ccc(Cl)cc1 + O", "reaction_enthalpy_kj_per_mol": -48}